Calculated bond lengths and angles (gas phase, atoms numbered as in the SMILES, hydrogens last)

O=C(O)[C@@H]1CC[C@H](C(=O)c2nc(OC(F)(F)F)n[nH]2)CC1:

bond	length (Å)
O1=C2	1.204
C2-O3	1.351
C2-C4	1.512
C4-C5	1.526
C5-C6	1.526
C6-C7	1.539
C7-C8	1.501
C8=O9	1.215
C8-C10	1.485
C10:N11	1.328
N11:C12	1.343
C12-O13	1.355
O13-C14	1.362
C14-F15	1.326
C14-F16	1.318
C14-F17	1.324
C12:N18	1.320
N18:N19	1.346
C7-C20	1.523
C20-C21	1.524
C21-C4	1.533
N19:C10	1.338

angle	value (degrees)
O1-C2-O3	122.0
O1-C2-C4	126.1
O3-C2-C4	111.9
C2-C4-C5	111.2
C2-C4-C21	111.6
C5-C4-C21	111.0
C4-C5-C6	112.5
C5-C6-C7	110.7
C6-C7-C8	109.0
C6-C7-C20	110.8
C8-C7-C20	111.7
C7-C8-O9	124.8
C7-C8-C10	117.1
O9-C8-C10	118.0

FN1C=CC=CC1:

bond	length (Å)
F1-N2	1.423
N2-C3	1.406
C3=C4	1.342
C4-C5	1.458
C5=C6	1.339
C6-C7	1.507
C7-N2	1.455

angle	value (degrees)
F1-N2-C3	107.2
F1-N2-C7	105.7
C3-N2-C7	113.9
N2-C3-C4	119.3
C3-C4-C5	118.5
C4-C5-C6	119.3
C5-C6-C7	119.6
C6-C7-N2	107.8

COC[C@H]([C@H]1CCC[C@@H](S(N)(=O)=O)[C@H]1Cc1ncno1)[Si](C)(C)C:

bond	length (Å)
C1-O2	1.408
O2-C3	1.419
C3-C4	1.522
C4-C5	1.551
C5-C6	1.531
C6-C7	1.525
C7-C8	1.526
C8-C9	1.523
C9-S10	1.784
S10-N11	1.648
S10=O12	1.433
S10=O13	1.429
C9-C14	1.538
C14-C15	1.541
C15-C16	1.485
C16:N17	1.299
N17:C18	1.372
C18:N19	1.300
N19:O20	1.402
C4-Si21	1.897
Si21-C22	1.868
Si21-C23	1.873
Si21-C24	1.868
C14-C5	1.547
O20:C16	1.337

angle	value (degrees)
C1-O2-C3	111.1
O2-C3-C4	109.5
C3-C4-C5	116.2
C3-C4-Si21	111.7
C5-C4-Si21	110.9
C4-C5-C6	113.7
C4-C5-C14	113.5
C6-C5-C14	111.6
C5-C6-C7	111.6
C6-C7-C8	111.8
C7-C8-C9	109.0
C8-C9-S10	112.0
C8-C9-C14	113.0
S10-C9-C14	112.0